## Computed geometry (isolated molecules, Å, at the energy minimum)

### C=C[C@H](OC(=O)C[S@](C)=O)C(F)(F)F, C7H9F3O3S

23
C=C[C@H](OC(=O)C[S@](C)=O)C(F)(F)F C7H9F3O3S
C -0.4382 2.4242 0.4264
F 2.2819 0.1835 -2.7019
O -0.8776 -1.2398 -0.9135
C -1.9126 -2.2564 1.8391
F 2.7191 1.8448 -1.4062
H -0.2588 1.6621 1.1719
H 1.6364 -1.6263 1.1075
H -0.9041 3.3444 0.7467
C 0.0951 -0.9998 -0.2486
C -0.1247 2.2559 -0.8543
H -0.3281 3.0247 -1.5882
S -0.3386 -1.6099 2.4034
F 1.5254 2.1472 -3.1769
C 0.6070 -1.8713 0.8620
C 1.7793 1.3020 -2.1731
O 0.8666 0.0937 -0.3826
H -1.8049 -3.3175 1.6207
O -0.5074 -0.1481 2.5623
C 0.4970 1.0109 -1.4079
H -2.2441 -1.7089 0.9608
H -2.5998 -2.1134 2.6690
H -0.1802 0.5184 -2.1069
H 0.5110 -2.9204 0.5905

Rotational constants (GHz): 1.230, 0.331, 0.307

### C=C[C@H](OC(=O)C[S@@](C)=O)C(F)(F)F, C7H9F3O3S

23
C=C[C@H](OC(=O)C[S@@](C)=O)C(F)(F)F C7H9F3O3S
C 0.2041 -1.0045 0.1481
S -1.4452 -0.9843 -2.0488
O -0.2532 -0.0394 0.9757
H 1.5973 2.7865 1.2378
H -0.6400 1.7903 -0.6166
C 0.8502 2.1121 0.8408
H -0.0506 -2.6310 -3.0218
H 1.6951 0.2845 1.5654
H 0.2555 3.4062 -0.6932
F -0.8786 1.5442 3.1296
C 0.3184 0.9799 3.0102
C -0.9396 -1.7524 -0.4658
H -0.1661 -1.1479 -4.0078
F 1.2068 1.7555 3.6393
H 0.8862 -1.1698 -2.5599
C 0.1146 2.4500 -0.2130
O 1.3657 -1.1964 -0.0916
C -0.0345 -1.5430 -3.0039
C 0.7351 0.8017 1.5578
F 0.2823 -0.1939 3.6413
H -0.6643 -2.7838 -0.6709
H -1.8298 -1.6964 0.1546
O -2.6092 -1.7681 -2.5074

Rotational constants (GHz): 1.238, 0.298, 0.289